**Computed bonds broken and formed (gas phase, 298.15 K, bond dissociation enthalpies in kJ/mol, machine-learned potential, ±2 kJ/mol)**

Nc1ccc2ccc(C=O)cc2n1 + F -> O=Cc1ccc2ccc(F)nc2c1 + N
Broken: C-N in Nc1ccc2ccc(C=O)cc2n1 442.7, F-H in F 570.3
Formed: C-F in O=Cc1ccc2ccc(F)nc2c1 527.2, N-H in N 448.6
ΔH = 1013.0 - 975.8 = 37.2 kJ/mol